Calculated conformers of COC(=O)[C@H]1CC[C@H]2[C@H]3CCC[C@@H]3O[C@@H]2C1 (isolated molecules, atoms numbered as in the SMILES, hydrogens last, from a machine-learned potential, ±0.1 kcal/mol)

conformer	shape	relative energy (kcal/mol)
1	C1-O2-C3-O4 -1°; O2-C3-C5-C6 -180°; C3 on C5 axial; C9 on C8 equatorial; O14 on C15 equatorial	0.00
2	C1-O2-C3-O4 0°; O2-C3-C5-C6 48°; C3 on C5 axial; C9 on C8 equatorial; O14 on C15 equatorial	0.74
3	C1-O2-C3-O4 -1°; O2-C3-C5-C6 43°; C3 on C5 axial; C9 on C8 equatorial; O14 on C15 equatorial	0.75
4	C1-O2-C3-O4 -1°; O2-C3-C5-C6 21°; C3 on C5 axial; C9 on C8 equatorial; O14 on C15 equatorial	0.91
5	C1-O2-C3-O4 -2°; O2-C3-C5-C6 165°	3.38